# Calculated bond lengths and angles of C[C@H]1C[C@H](C(C)(C)C)CC[C@H]2CSCC[C@@H]2S1 (isolated molecules, atoms numbered as in the SMILES, hydrogens last)

bond	length (Å)
C1-C2	1.524
C2-C3	1.537
C3-C4	1.544
C4-C5	1.559
C5-C6	1.531
C5-C7	1.529
C5-C8	1.531
C4-C9	1.537
C9-C10	1.528
C10-C11	1.531
C11-C12	1.528
C12-S13	1.805
S13-C14	1.804
C14-C15	1.523
C15-C16	1.530
C16-S17	1.819
S17-C2	1.823
C16-C11	1.536
C1-H18	1.088
C1-H19	1.091
C1-H20	1.090
C2-H21	1.093
C3-H22	1.092
C3-H23	1.092
C4-H24	1.093
C6-H25	1.091
C6-H26	1.089
C6-H27	1.092
C7-H28	1.089
C7-H29	1.090
C7-H30	1.091
C8-H31	1.089
C8-H32	1.092
C8-H33	1.091
C9-H34	1.091
C9-H35	1.093
C10-H36	1.094
C10-H37	1.090
C11-H38	1.095
C12-H39	1.093
C12-H40	1.091
C14-H41	1.093
C14-H42	1.089
C15-H43	1.092
C15-H44	1.092
C16-H45	1.091

angle	value (degrees)
C1-C2-C3	113.1
C1-C2-S17	111.6
C3-C2-S17	117.0
C2-C3-C4	117.7
C3-C4-C5	112.4
C3-C4-C9	111.8
C5-C4-C9	111.4
C4-C5-C6	110.1
C4-C5-C7	112.4
C4-C5-C8	109.6
C6-C5-C7	108.6
C6-C5-C8	107.1
C7-C5-C8	108.8
C4-C9-C10	117.8